# Conformers, computed (gas phase, atoms numbered as in the SMILES, hydrogens last, ±0.4 kJ/mol)

## CS(=O)(=O)C=N

| conformer | shape | ΔE (kJ/mol) |
| --- | --- | --- |
| 1 | C1-S2-C5-N6 -116°; hydrogen bond N6-H···O3 2.27 Å | 0.0 |
| 2 | C1-S2-C5-N6 1° | 1.5 |

## Cc1ccc(C=N)cc1

| conformer | shape | ΔE (kJ/mol) |
| --- | --- | --- |
| 1 | C4-C5-C6-N7 -180° | 0.0 |
| 2 | C4-C5-C6-N7 173° | 6.3 |

## N=CC1CCC1

| conformer | shape | ΔE (kJ/mol) |
| --- | --- | --- |
| 1 | N1-C2-C3-C4 -109° | 0.0 |
| 2 | N1-C2-C3-C4 -117° | 2.1 |
| 3 | N1-C2-C3-C4 -52° | 3.9 |
| 4 | N1-C2-C3-C4 52° | 8.4 |

## N=CCC(=O)O

| conformer | shape | ΔE (kJ/mol) |
| --- | --- | --- |
| 1 | N1-C2-C3-C4 2°; C2-C3-C4-O5 179°; C3-C4-O6-H11 0°; hydrogen bond O6-H···N1 1.74 Å | 0.0 |
| 2 | N1-C2-C3-C4 -129°; C2-C3-C4-O5 -6°; C3-C4-O6-H11 180° | 3.4 |
| 3 | N1-C2-C3-C4 -124°; C2-C3-C4-O5 135°; C3-C4-O6-H11 -179° | 6.9 |
| 4 | N1-C2-C3-C4 -132°; C2-C3-C4-O5 -10°; C3-C4-O6-H11 179° | 10.3 |
| 5 | N1-C2-C3-C4 17°; C2-C3-C4-O5 112°; C3-C4-O6-H11 -180° | 13.6 |

## N=CCN

| conformer | shape | ΔE (kJ/mol) |
| --- | --- | --- |
| 1 | N1-C2-C3-N4 0°; C2-C3-N4-H9 -57° | 0.0 |
| 2 | N1-C2-C3-N4 6°; C2-C3-N4-H9 80°; hydrogen bond N1-H···N4 2.26 Å | 1.7 |
| 3 | N1-C2-C3-N4 0°; C2-C3-N4-H9 60° | 3.0 |
| 4 | N1-C2-C3-N4 11°; C2-C3-N4-H9 -142° | 3.5 |
| 5 | N1-C2-C3-N4 -128°; C2-C3-N4-H9 73° | 4.8 |

## N=CO

| conformer | shape | ΔE (kJ/mol) |
| --- | --- | --- |
| 1 | N1-C2-O3-H6 0° | 0.0 |
| 2 | N1-C2-O3-H6 0° | 14.7 |
| 3 | N1-C2-O3-H6 180° | 16.1 |
| 4 | N1-C2-O3-H6 -180° | 22.0 |